Relaxed molecules: computed positions (Å); atoms in no particular order

Positions:
H1 2.261 -0.435 0.493
C2 1.239 -0.403 0.852
H3 -1.297 -2.737 0.626
C4 0.274 0.713 -1.154
C5 -0.964 0.733 1.003
H6 2.241 1.601 -1.479
C7 -1.321 -2.680 1.711
H8 2.080 0.076 -2.375
H9 1.473 -2.165 1.959
C10 1.543 0.946 -2.005
C11 0.393 0.734 0.368
C12 -0.366 1.926 -1.867
C13 0.805 -1.366 1.666
H14 0.895 1.678 0.622
C15 -0.594 -1.430 2.202
Cl16 -0.563 -4.178 2.332
H17 -2.352 -2.693 2.054
H18 -0.176 2.842 -1.304
H19 0.284 1.105 -3.787
H20 -2.404 -0.159 2.229
C21 0.671 1.746 -2.997
H22 -0.222 -0.210 -1.464
H23 -0.557 -1.499 3.295
H24 -1.422 1.875 -2.121
H25 -1.613 1.568 0.767
H26 1.098 2.641 -3.443
C27 -1.405 -0.227 1.815

Bonds of each atom but hydrogen, with their lengths:
C2: H1 1.084, C11 1.498, C13 1.334
C4: C10 1.546, C11 1.527, C12 1.546, H22 1.093
C5: C11 1.498, H25 1.084, C27 1.332
C7: H3 1.087, C15 1.527, Cl16 1.790, H17 1.087
C10: C4 1.546, H6 1.092, H8 1.087, C21 1.544
C11: C2 1.498, C4 1.527, C5 1.498, H14 1.099
C12: C4 1.546, H18 1.092, C21 1.544, H24 1.087
C13: C2 1.334, H9 1.082, C15 1.500
C15: C7 1.527, C13 1.500, H23 1.096, C27 1.502
Cl16: C7 1.790
C21: C10 1.544, C12 1.544, H19 1.088, H26 1.087
C27: C5 1.332, C15 1.502, H20 1.084

Double bonds: C2=C13, C5=C27

SMILES: ClC[C@H]1C=C[C@@H](C2CCC2)C=C1

Atoms in the order of the SMILES: Cl16, C7, C15, C13, C2, C11, C4, C10, C21, C12, C5, C27

Positions:
H1 2.066 2.060 1.179
C2 2.393 -0.397 -0.813
C3 -0.878 -1.942 1.381
C4 2.850 0.754 -0.329
H5 -2.286 1.817 0.932
H6 -1.173 -3.510 -1.600
C7 -0.278 2.299 0.451
O8 -1.801 0.848 -0.843
C9 -1.177 -2.711 -0.871
C10 -1.693 1.944 0.026
H11 3.916 0.909 -0.203
C12 -1.488 -1.423 -1.275
H13 -1.724 -1.195 -2.305
C14 -1.493 -0.386 -0.343
H15 1.336 -0.579 -0.942
H16 -2.090 2.799 -0.517
H17 3.080 -1.184 -1.088
H18 -1.175 0.148 1.728
O19 0.645 1.656 -0.262
O20 -0.055 3.093 1.328
C21 -1.189 -0.640 0.990
C22 2.007 1.907 0.101
H23 -0.636 -2.133 2.418
C24 -0.868 -2.979 0.461
H25 2.329 2.833 -0.378
H26 -0.621 -3.984 0.774

Bonds of each atom but hydrogen, with their lengths:
C2: C4 1.330, H15 1.080, H17 1.080
C3: C21 1.395, H23 1.082, C24 1.386
C4: C2 1.330, H11 1.085, C22 1.492
C7: C10 1.519, O19 1.332, O20 1.204
O8: C10 1.403, C14 1.367
C9: H6 1.082, C12 1.385, C24 1.393
C10: H5 1.090, C7 1.519, O8 1.403, H16 1.088
C12: C9 1.385, H13 1.081, C14 1.394
C14: O8 1.367, C12 1.394, C21 1.391
O19: C7 1.332, C22 1.432
O20: C7 1.204
C21: C3 1.395, C14 1.391, H18 1.080
C22: H1 1.090, C4 1.492, O19 1.432, H25 1.091
C24: C3 1.386, C9 1.393, H26 1.081

Double bonds: C2=C4, C7=O20
Aromatic bonds: C3:C21, C3:C24, C9:C12, C9:C24, C12:C14, C14:C21

SMILES: C=CCOC(=O)COc1ccccc1

Atoms in the order of the SMILES: C2, C4, C22, O19, C7, O20, C10, O8, C14, C12, C9, C24, C3, C21

Positions:
C1 0.968 -1.963 1.256
H2 -1.411 3.109 -1.138
H3 1.580 -2.180 3.262
H4 -1.555 1.728 0.827
H5 0.750 -3.581 2.585
C6 1.453 -2.780 2.363
O7 -1.366 2.713 -2.009
O8 -0.750 0.794 -3.191
H9 0.171 -0.984 -1.745
B10 -0.854 1.443 -2.000
H11 2.412 -3.231 2.114
C12 -0.394 0.734 -0.685
C13 -0.516 1.452 0.628
H14 0.068 2.376 0.627
H15 -0.169 0.838 1.457
C16 0.568 -1.287 0.336
H17 -1.059 1.337 -3.918
C18 0.107 -0.517 -0.770

Bonds of each atom but hydrogen, with their lengths:
C1: C6 1.459, C16 1.210
C6: C1 1.459, H3 1.088, H5 1.089, H11 1.089
O7: H2 0.958, B10 1.369
O8: B10 1.360, H17 0.959
B10: O7 1.369, O8 1.360, C12 1.563
C12: B10 1.563, C13 1.501, C18 1.350
C13: H4 1.093, C12 1.501, H14 1.093, H15 1.088
C16: C1 1.210, C18 1.424
C18: H9 1.083, C12 1.350, C16 1.424

Double bond: C12=C18
Triple bond: C1#C16

SMILES: CC#C/C=C(\C)B(O)O

Atoms in the order of the SMILES: C6, C1, C16, C18, C12, C13, B10, O8, O7

Positions:
O1 -0.652 3.220 -1.624
C2 0.656 -1.789 -1.123
H3 2.184 0.388 2.702
C4 0.879 -0.567 -0.288
H5 1.380 2.573 1.940
H6 -0.904 4.111 -1.876
H7 -1.957 -0.516 -0.376
C8 0.434 0.685 -0.714
H9 -3.151 -1.763 -0.791
H10 -0.846 -1.924 1.479
C11 -0.953 -2.882 0.969
P12 -0.939 -2.715 -0.859
C13 1.691 0.475 1.744
O14 0.324 4.412 0.130
C15 1.513 -0.654 0.954
H16 0.874 4.341 0.909
H17 -1.899 -3.338 1.264
H18 -0.051 0.775 -1.677
H19 1.875 -1.614 1.300
H20 1.452 -2.517 -0.957
C21 1.236 1.710 1.301
C22 -2.166 -1.362 -1.032
B23 0.084 3.211 -0.478
H24 -0.150 -3.548 1.287
H25 -2.191 -1.015 -2.064
H26 0.676 -1.535 -2.184
C27 0.601 1.838 0.061

Bonds of each atom but hydrogen, with their lengths:
O1: H6 0.960, B23 1.362
C2: C4 1.497, P12 1.863, H20 1.091, H26 1.091
C4: C2 1.497, C8 1.395, C15 1.397
C8: C4 1.395, H18 1.082, C27 1.399
C11: H10 1.091, P12 1.836, H17 1.091, H24 1.091
P12: C2 1.863, C11 1.836, C22 1.835
C13: H3 1.081, C15 1.389, C21 1.389
O14: H16 0.956, B23 1.367
C15: C4 1.397, C13 1.389, H19 1.083
C21: H5 1.083, C13 1.389, C27 1.399
C22: H7 1.091, H9 1.090, P12 1.835, H25 1.089
B23: O1 1.362, O14 1.367, C27 1.563
C27: C8 1.399, C21 1.399, B23 1.563

Aromatic bonds: C4:C8, C4:C15, C8:C27, C13:C15, C13:C21, C21:C27

SMILES: CP(C)Cc1cccc(B(O)O)c1

Atoms in the order of the SMILES: C22, P12, C11, C2, C4, C15, C13, C21, C27, B23, O14, O1, C8